**Computed enthalpies of homolysis (gas phase, 298.15 K, machine-learned potential, ±0.5 kcal/mol)**

**CC(C)C1CCN(C(C)C)CC1**

{"bond": "C-C", "radicals_formed": "methyl radical, [CH3] + C[CH]C1CCN(C(C)C)CC1", "enthalpy_of_homolysis_kcal_per_mol": 87.3}
{"bond": "C-C", "radicals_formed": "isopropyl radical, C[CH]C + CC(C)N1CC[CH]CC1", "enthalpy_of_homolysis_kcal_per_mol": 86.1}
{"bond": "C-N", "radicals_formed": "CC(C)C1CC[N]CC1 + isopropyl radical, C[CH]C", "enthalpy_of_homolysis_kcal_per_mol": 78.5}
{"bond": "C-C", "radicals_formed": "C[CH]N1CCC(C(C)C)CC1 + methyl radical, [CH3]", "enthalpy_of_homolysis_kcal_per_mol": 80.8}
{"bond": "C-H", "radicals_formed": "[CH2]C(C)C1CCN(C(C)C)CC1 + hydrogen atom, [H]", "enthalpy_of_homolysis_kcal_per_mol": 101.5}
{"bond": "C-H", "radicals_formed": "C[C](C)C1CCN(C(C)C)CC1 + hydrogen atom, [H]", "enthalpy_of_homolysis_kcal_per_mol": 96.7}
{"bond": "C-H", "radicals_formed": "CC(C)[C]1CCN(C(C)C)CC1 + hydrogen atom, [H]", "enthalpy_of_homolysis_kcal_per_mol": 97.3}
{"bond": "C-H", "radicals_formed": "CC(C)C1[CH]CN(C(C)C)CC1 + hydrogen atom, [H]", "enthalpy_of_homolysis_kcal_per_mol": 100.5}
{"bond": "C-H", "radicals_formed": "CC(C)C1C[CH]N(C(C)C)CC1 + hydrogen atom, [H]", "enthalpy_of_homolysis_kcal_per_mol": 91.0}
{"bond": "C-H", "radicals_formed": "C[C](C)N1CCC(C(C)C)CC1 + hydrogen atom, [H]", "enthalpy_of_homolysis_kcal_per_mol": 92.1}
{"bond": "C-H", "radicals_formed": "[CH2]C(C)N1CCC(C(C)C)CC1 + hydrogen atom, [H]", "enthalpy_of_homolysis_kcal_per_mol": 101.4}

**CC(C)C1CCN(C(F)(F)F)CC1**

{"bond": "C-C", "radicals_formed": "methyl radical, [CH3] + C[CH]C1CCN(C(F)(F)F)CC1", "enthalpy_of_homolysis_kcal_per_mol": 87.4}
{"bond": "C-C", "radicals_formed": "isopropyl radical, C[CH]C + FC(F)(F)N1CC[CH]CC1", "enthalpy_of_homolysis_kcal_per_mol": 86.4}
{"bond": "C-N", "radicals_formed": "CC(C)C1CC[N]CC1 + F[C](F)F", "enthalpy_of_homolysis_kcal_per_mol": 97.7}
{"bond": "C-F", "radicals_formed": "CC(C)C1CCN([C](F)F)CC1 + fluorine atom, [F]", "enthalpy_of_homolysis_kcal_per_mol": 125.2}
{"bond": "C-H", "radicals_formed": "[CH2]C(C)C1CCN(C(F)(F)F)CC1 + hydrogen atom, [H]", "enthalpy_of_homolysis_kcal_per_mol": 101.5}
{"bond": "C-H", "radicals_formed": "C[C](C)C1CCN(C(F)(F)F)CC1 + hydrogen atom, [H]", "enthalpy_of_homolysis_kcal_per_mol": 96.8}
{"bond": "C-H", "radicals_formed": "CC(C)[C]1CCN(C(F)(F)F)CC1 + hydrogen atom, [H]", "enthalpy_of_homolysis_kcal_per_mol": 97.5}
{"bond": "C-H", "radicals_formed": "CC(C)C1[CH]CN(C(F)(F)F)CC1 + hydrogen atom, [H]", "enthalpy_of_homolysis_kcal_per_mol": 100.6}
{"bond": "C-H", "radicals_formed": "CC(C)C1C[CH]N(C(F)(F)F)CC1 + hydrogen atom, [H]", "enthalpy_of_homolysis_kcal_per_mol": 95.1}

**CC(C)C1CCN(C(N)=O)CC1**

{"bond": "C-C", "radicals_formed": "methyl radical, [CH3] + C[CH]C1CCN(C(N)=O)CC1", "enthalpy_of_homolysis_kcal_per_mol": 87.3}
{"bond": "C-C", "radicals_formed": "isopropyl radical, C[CH]C + NC(=O)N1CC[CH]CC1", "enthalpy_of_homolysis_kcal_per_mol": 85.8}
{"bond": "C-N", "radicals_formed": "CC(C)C1CC[N]CC1 + N[C]=O", "enthalpy_of_homolysis_kcal_per_mol": 89.5}
{"bond": "C-N", "radicals_formed": "CC(C)C1CCN([C]=O)CC1 + amino radical, [NH2]", "enthalpy_of_homolysis_kcal_per_mol": 94.3}
{"bond": "C-H", "radicals_formed": "[CH2]C(C)C1CCN(C(N)=O)CC1 + hydrogen atom, [H]", "enthalpy_of_homolysis_kcal_per_mol": 101.4}
{"bond": "C-H", "radicals_formed": "C[C](C)C1CCN(C(N)=O)CC1 + hydrogen atom, [H]", "enthalpy_of_homolysis_kcal_per_mol": 96.7}
{"bond": "C-H", "radicals_formed": "CC(C)[C]1CCN(C(N)=O)CC1 + hydrogen atom, [H]", "enthalpy_of_homolysis_kcal_per_mol": 97.1}
{"bond": "C-H", "radicals_formed": "CC(C)C1[CH]CN(C(N)=O)CC1 + hydrogen atom, [H]", "enthalpy_of_homolysis_kcal_per_mol": 100.4}
{"bond": "C-H", "radicals_formed": "CC(C)C1C[CH]N(C(N)=O)CC1 + hydrogen atom, [H]", "enthalpy_of_homolysis_kcal_per_mol": 92.2}
{"bond": "N-H", "radicals_formed": "CC(C)C1CCN(C([NH])=O)CC1 + hydrogen atom, [H]", "enthalpy_of_homolysis_kcal_per_mol": 106.4}

**CC(C)C1CCN(C)CC1**

{"bond": "C-C", "radicals_formed": "methyl radical, [CH3] + C[CH]C1CCN(C)CC1", "enthalpy_of_homolysis_kcal_per_mol": 87.3}
{"bond": "C-C", "radicals_formed": "isopropyl radical, C[CH]C + CN1CC[CH]CC1", "enthalpy_of_homolysis_kcal_per_mol": 86.1}
{"bond": "C-N", "radicals_formed": "CC(C)C1CC[N]CC1 + methyl radical, [CH3]", "enthalpy_of_homolysis_kcal_per_mol": 80.7}
{"bond": "C-H", "radicals_formed": "[CH2]C(C)C1CCN(C)CC1 + hydrogen atom, [H]", "enthalpy_of_homolysis_kcal_per_mol": 101.6}
{"bond": "C-H", "radicals_formed": "C[C](C)C1CCN(C)CC1 + hydrogen atom, [H]", "enthalpy_of_homolysis_kcal_per_mol": 96.7}
{"bond": "C-H", "radicals_formed": "CC(C)[C]1CCN(C)CC1 + hydrogen atom, [H]", "enthalpy_of_homolysis_kcal_per_mol": 97.4}
{"bond": "C-H", "radicals_formed": "CC(C)C1[CH]CN(C)CC1 + hydrogen atom, [H]", "enthalpy_of_homolysis_kcal_per_mol": 100.2}
{"bond": "C-H", "radicals_formed": "CC(C)C1C[CH]N(C)CC1 + hydrogen atom, [H]", "enthalpy_of_homolysis_kcal_per_mol": 92.0}
{"bond": "C-H", "radicals_formed": "[CH2]N1CCC(C(C)C)CC1 + hydrogen atom, [H]", "enthalpy_of_homolysis_kcal_per_mol": 92.7}

**CC(C)C1CCN(C2CC2)CC1**

{"bond": "C-C", "radicals_formed": "methyl radical, [CH3] + C[CH]C1CCN(C2CC2)CC1", "enthalpy_of_homolysis_kcal_per_mol": 87.3}
{"bond": "C-C", "radicals_formed": "isopropyl radical, C[CH]C + [CH]1CCN(C2CC2)CC1", "enthalpy_of_homolysis_kcal_per_mol": 86.2}
{"bond": "C-N", "radicals_formed": "CC(C)C1CC[N]CC1 + [CH]1CC1", "enthalpy_of_homolysis_kcal_per_mol": 92.0}
{"bond": "C-H", "radicals_formed": "[CH2]C(C)C1CCN(C2CC2)CC1 + hydrogen atom, [H]", "enthalpy_of_homolysis_kcal_per_mol": 101.5}
{"bond": "C-H", "radicals_formed": "C[C](C)C1CCN(C2CC2)CC1 + hydrogen atom, [H]", "enthalpy_of_homolysis_kcal_per_mol": 96.7}
{"bond": "C-H", "radicals_formed": "CC(C)[C]1CCN(C2CC2)CC1 + hydrogen atom, [H]", "enthalpy_of_homolysis_kcal_per_mol": 97.4}
{"bond": "C-H", "radicals_formed": "CC(C)C1[CH]CN(C2CC2)CC1 + hydrogen atom, [H]", "enthalpy_of_homolysis_kcal_per_mol": 100.2}
{"bond": "C-H", "radicals_formed": "CC(C)C1C[CH]N(C2CC2)CC1 + hydrogen atom, [H]", "enthalpy_of_homolysis_kcal_per_mol": 92.5}
{"bond": "C-H", "radicals_formed": "CC(C)C1CCN([C]2CC2)CC1 + hydrogen atom, [H]", "enthalpy_of_homolysis_kcal_per_mol": 99.4}
{"bond": "C-H", "radicals_formed": "CC(C)C1CCN(C2[CH]C2)CC1 + hydrogen atom, [H]", "enthalpy_of_homolysis_kcal_per_mol": 109.8}

**CC(C)C1CCN(C=O)CC1**

{"bond": "C-C", "radicals_formed": "methyl radical, [CH3] + C[CH]C1CCN(C=O)CC1", "enthalpy_of_homolysis_kcal_per_mol": 87.2}
{"bond": "C-C", "radicals_formed": "isopropyl radical, C[CH]C + O=CN1CC[CH]CC1", "enthalpy_of_homolysis_kcal_per_mol": 86.0}
{"bond": "C-N", "radicals_formed": "CC(C)C1CC[N]CC1 + formyl radical, [CH]=O", "enthalpy_of_homolysis_kcal_per_mol": 95.0}
{"bond": "C-H", "radicals_formed": "[CH2]C(C)C1CCN(C=O)CC1 + hydrogen atom, [H]", "enthalpy_of_homolysis_kcal_per_mol": 101.4}
{"bond": "C-H", "radicals_formed": "C[C](C)C1CCN(C=O)CC1 + hydrogen atom, [H]", "enthalpy_of_homolysis_kcal_per_mol": 96.5}
{"bond": "C-H", "radicals_formed": "CC(C)[C]1CCN(C=O)CC1 + hydrogen atom, [H]", "enthalpy_of_homolysis_kcal_per_mol": 97.3}
{"bond": "C-H", "radicals_formed": "CC(C)C1[CH]CN(C=O)CC1 + hydrogen atom, [H]", "enthalpy_of_homolysis_kcal_per_mol": 100.4}
{"bond": "C-H", "radicals_formed": "CC(C)C1C[CH]N(C=O)CC1 + hydrogen atom, [H]", "enthalpy_of_homolysis_kcal_per_mol": 93.2}
{"bond": "C-H", "radicals_formed": "CC(C)C1CCN([C]=O)CC1 + hydrogen atom, [H]", "enthalpy_of_homolysis_kcal_per_mol": 94.2}

**CC(C)C1CCN(CN)CC1**

{"bond": "C-C", "radicals_formed": "methyl radical, [CH3] + C[CH]C1CCN(CN)CC1", "enthalpy_of_homolysis_kcal_per_mol": 87.4}
{"bond": "C-C", "radicals_formed": "isopropyl radical, C[CH]C + NCN1CC[CH]CC1", "enthalpy_of_homolysis_kcal_per_mol": 86.2}
{"bond": "C-N", "radicals_formed": "CC(C)C1CC[N]CC1 + [CH2]N", "enthalpy_of_homolysis_kcal_per_mol": 76.8}
{"bond": "C-N", "radicals_formed": "[CH2]N1CCC(C(C)C)CC1 + amino radical, [NH2]", "enthalpy_of_homolysis_kcal_per_mol": 80.4}
{"bond": "C-H", "radicals_formed": "[CH2]C(C)C1CCN(CN)CC1 + hydrogen atom, [H]", "enthalpy_of_homolysis_kcal_per_mol": 101.4}
{"bond": "C-H", "radicals_formed": "C[C](C)C1CCN(CN)CC1 + hydrogen atom, [H]", "enthalpy_of_homolysis_kcal_per_mol": 96.7}
{"bond": "C-H", "radicals_formed": "CC(C)[C]1CCN(CN)CC1 + hydrogen atom, [H]", "enthalpy_of_homolysis_kcal_per_mol": 97.4}
{"bond": "C-H", "radicals_formed": "CC(C)C1[CH]CN(CN)CC1 + hydrogen atom, [H]", "enthalpy_of_homolysis_kcal_per_mol": 100.3}
{"bond": "C-H", "radicals_formed": "CC(C)C1C[CH]N(CN)CC1 + hydrogen atom, [H]", "enthalpy_of_homolysis_kcal_per_mol": 91.5}
{"bond": "C-H", "radicals_formed": "CC(C)C1CCN([CH]N)CC1 + hydrogen atom, [H]", "enthalpy_of_homolysis_kcal_per_mol": 93.9}
{"bond": "N-H", "radicals_formed": "CC(C)C1CCN(C[NH])CC1 + hydrogen atom, [H]", "enthalpy_of_homolysis_kcal_per_mol": 100.8}

**CC(C)C1CCN(Cc2ccccc2)CC1**

{"bond": "C-C", "radicals_formed": "methyl radical, [CH3] + C[CH]C1CCN(Cc2ccccc2)CC1", "enthalpy_of_homolysis_kcal_per_mol": 87.3}
{"bond": "C-C", "radicals_formed": "isopropyl radical, C[CH]C + [CH]1CCN(Cc2ccccc2)CC1", "enthalpy_of_homolysis_kcal_per_mol": 86.2}
{"bond": "C-N", "radicals_formed": "CC(C)C1CC[N]CC1 + benzyl radical, [CH2]c1ccccc1", "enthalpy_of_homolysis_kcal_per_mol": 69.8}
{"bond": "C-C", "radicals_formed": "[CH2]N1CCC(C(C)C)CC1 + phenyl radical, [c]1ccccc1", "enthalpy_of_homolysis_kcal_per_mol": 95.4}
{"bond": "C-H", "radicals_formed": "[CH2]C(C)C1CCN(Cc2ccccc2)CC1 + hydrogen atom, [H]", "enthalpy_of_homolysis_kcal_per_mol": 101.6}
{"bond": "C-H", "radicals_formed": "C[C](C)C1CCN(Cc2ccccc2)CC1 + hydrogen atom, [H]", "enthalpy_of_homolysis_kcal_per_mol": 96.7}
{"bond": "C-H", "radicals_formed": "CC(C)[C]1CCN(Cc2ccccc2)CC1 + hydrogen atom, [H]", "enthalpy_of_homolysis_kcal_per_mol": 97.4}
{"bond": "C-H", "radicals_formed": "CC(C)C1[CH]CN(Cc2ccccc2)CC1 + hydrogen atom, [H]", "enthalpy_of_homolysis_kcal_per_mol": 100.2}
{"bond": "C-H", "radicals_formed": "CC(C)C1C[CH]N(Cc2ccccc2)CC1 + hydrogen atom, [H]", "enthalpy_of_homolysis_kcal_per_mol": 92.1}
{"bond": "C-H", "radicals_formed": "CC(C)C1CCN([CH]c2ccccc2)CC1 + hydrogen atom, [H]", "enthalpy_of_homolysis_kcal_per_mol": 84.3}
{"bond": "C-H", "radicals_formed": "CC(C)C1CCN(Cc2[c]cccc2)CC1 + hydrogen atom, [H]", "enthalpy_of_homolysis_kcal_per_mol": 112.6}
{"bond": "C-H", "radicals_formed": "CC(C)C1CCN(Cc2c[c]ccc2)CC1 + hydrogen atom, [H]", "enthalpy_of_homolysis_kcal_per_mol": 112.3}
{"bond": "C-H", "radicals_formed": "CC(C)C1CCN(Cc2cc[c]cc2)CC1 + hydrogen atom, [H]", "enthalpy_of_homolysis_kcal_per_mol": 112.7}